Computed positions (Å), relaxed positions (Å), forces (eV/Å, ±0.009) and work on the way back, half of force times distance (eV), a distorted molecule. Atoms in the order of the SMILES, hydrogens last

# C#CC[C@@H](Cl)CCCC

{"atoms": ["C", "C", "C", "C", "Cl", "C", "C", "C", "C", "H", "H", "H", "H", "H", "H", "H", "H", "H", "H", "H", "H", "H"],
 "positions": [[0.45, 0.57, -3.89], [1.25, 0.69, -2.96], [2.2, 0.89, -1.67], [1.41, 0.01, -0.46], [2.79, 0.36, 0.74], [0.29, 0.25, 0.17], [-0.45, -0.55, 1.06], [-1.65, 0.03, 1.33], [-2.27, -1.18, 2.49], [-0.23, 0.51, -4.66], [3.04, 0.6, -2.42], [2.09, 1.91, -1.33], [1.45, -1.23, -0.92], [-0.21, 0.51, -0.95], [0.31, 1.27, 0.3], [-0.23, -1.65, 0.68], [0.45, -0.64, 1.9], [-1.62, 0.95, 1.85], [-2.38, -0.09, 0.74], [-1.67, -1.05, 3.4], [-2.26, -2.04, 2.24], [-3.16, -0.61, 2.95]],
 "relaxed_positions": [[0.53, 0.59, -3.89], [1.25, 0.73, -2.94], [2.1, 0.88, -1.76], [1.62, 0.0, -0.61], [2.86, 0.09, 0.69], [0.27, 0.42, -0.07], [-0.3, -0.52, 0.99], [-1.68, -0.08, 1.47], [-2.24, -1.01, 2.53], [-0.1, 0.47, -4.74], [3.12, 0.6, -2.02], [2.12, 1.92, -1.44], [1.6, -1.04, -0.92], [-0.42, 0.47, -0.92], [0.35, 1.44, 0.33], [-0.36, -1.53, 0.57], [0.38, -0.57, 1.84], [-1.61, 0.94, 1.87], [-2.36, -0.03, 0.62], [-1.59, -1.05, 3.4], [-2.33, -2.03, 2.14], [-3.22, -0.69, 2.86]],
 "forces": [[2.49, 0.31, 2.88], [-1.22, 0.91, 0.46], [-4.8, -1.82, -3.65], [11.51, -5.9, -5.64], [0.73, -0.89, 1.04], [-6.03, 4.22, -5.43], [8.9, -4.87, 0.2], [-1.56, -2.95, 8.82], [-0.15, 15.03, 4.63], [-0.99, -0.2, -1.28], [0.08, 0.01, 3.19], [0.66, 0.42, -0.32], [0.21, 3.41, 1.64], [-0.6, -1.23, 1.91], [-0.24, 3.07, 2.11], [-1.77, 1.67, 0.52], [-2.79, 0.41, -0.71], [0.03, 0.89, 0.28], [-4.81, -0.08, -5.29], [0.67, -0.31, -0.46], [-0.61, -10.25, -3.58], [0.28, -1.84, -1.32]],
 "work": [[0.1], [0.02], [0.41], [1.66], [0.12], [1.07], [0.59], [0.8], [1.37], [-0.01], [0.64], [0.03], [0.34], [0.12], [0.29], [0.19], [0.13], [0.0], [0.27], [0.03], [0.15], [0.12]]}

Sum of the work: 8.44 eV. Energy above the relaxed shape: 8.79 eV